**Proton affinities, calculated (gas phase, 298.15 K, machine-learned potential, ±2 kJ/mol)**

CCc1cnc(C(C)=O)cn1

{"ion_formed": "CCc1c[nH+]c(C(C)=O)cn1", "atom": "N", "proton_affinity_kj_per_mol": 902}
{"ion_formed": "CCc1cnc(C(C)=O)c[nH+]1", "atom": "N", "proton_affinity_kj_per_mol": 895}
{"ion_formed": "CCc1cnc(C(C)=[OH+])cn1", "atom": "O", "proton_affinity_kj_per_mol": 864}

CCc1cnc(C(C)C)cn1

{"ion_formed": "CCc1c[nH+]c(C(C)C)cn1", "atom": "N", "proton_affinity_kj_per_mol": 923}
{"ion_formed": "CCc1cnc(C(C)C)c[nH+]1", "atom": "N", "proton_affinity_kj_per_mol": 922}

CCc1cnc(C2CC2)cn1

{"ion_formed": "CCc1cnc(C2CC2)c[nH+]1", "atom": "N", "proton_affinity_kj_per_mol": 926}
{"ion_formed": "CCc1c[nH+]c(C2CC2)cn1", "atom": "N", "proton_affinity_kj_per_mol": 921}